# Electron affinities of radicals, calculated (gas phase, 298.15 K, ±0.5 kcal/mol)

| radical | anion | electron affinity (kcal/mol) |
| --- | --- | --- |
| O=C(O)C1CCC[N]C1 | O=C(O)C1CCC[N-]C1 | 28.1 |
| O=C(O)[C]1CCCS1 | O=C(O)[C-]1CCCS1 | 33.0 |
| O=C(O)[C]1COCN1 | O=C(O)[C-]1COCN1 | 33.4 |
| O=C(O)[C]1CCNO1 | O=C(O)[C-]1CCNO1 | 35.0 |
| O=C(O)[C]1CSCO1 | O=C(O)[C-]1CSCO1 | 39.2 |
| O=C(O)[C]1CCCNC1 | O=C(O)[C-]1CCCNC1 | 39.3 |
| O=C(O)[C]1CCCOC1 | O=C(O)[C-]1CCCOC1 | 42.0 |
| [O]C(=O)C1CCCOC1 | O=C([O-])C1CCCOC1 | 81.9 |
| [O]C(=O)C1CCCNC1 | O=C([O-])C1CCCNC1 | 82.3 |
| [O]C(=O)C1CCSCS1 | O=C([O-])C1CCSCS1 | 83.8 |
| [O]C(=O)C1NCCCO1 | O=C([O-])C1NCCCO1 | 84.4 |
| [O]C(=O)C1COCN1 | O=C([O-])C1COCN1 | 89.1 |
| [O]C(=O)C1CSCO1 | O=C([O-])C1CSCO1 | 89.5 |
| [O]C(=O)C1CCNO1 | O=C([O-])C1CCNO1 | 89.9 |